Computed dissociation curves (isolated molecules, molecules kept rigid in the shapes that they have in contact, zero with the same shapes far apart, from a machine-learned potential, ±0.4 kJ/mol)

pyrrole (c1cc[nH]c1) and bromomethane (CBr), N···Br:

| distance (Å) | interaction energy (kJ/mol) |
| --- | --- |
| 3.11 | -10 |
| 3.31 | -19 |
| 3.51 | -21 |
| 3.71 | -19 |
| 3.91 | -17 |
| 4.21 | -13 |
| 4.51 | -10 |
| 5.01 | -6 |
| 5.51 | -4 |
| 6.51 | -2 |
| 7.51 | -1 |
| 9.51 | 0 |

acetate (CC(=O)[O-]) and water (O), O···H:

| distance (Å) | interaction energy (kJ/mol) |
| --- | --- |
| 1.56 | -55 |
| 1.76 | -82 |
| 1.96 | -88 |
| 2.16 | -85 |
| 2.36 | -77 |
| 2.66 | -66 |
| 2.96 | -55 |
| 3.46 | -41 |
| 3.96 | -31 |
| 4.96 | -20 |
| 5.96 | -14 |
| 7.96 | -8 |

methylamine (CN) and cyclopentadiene (C1=CCC=C1), N···C:

| distance (Å) | interaction energy (kJ/mol) |
| --- | --- |
| 2.95 | -6 |
| 3.15 | -13 |
| 3.35 | -15 |
| 3.55 | -14 |
| 3.75 | -12 |
| 4.05 | -9 |
| 4.35 | -7 |
| 4.85 | -4 |
| 5.35 | -2 |
| 6.35 | -1 |
| 7.35 | 0 |
| 9.35 | 0 |

N/C=C/[C@@H]1CO1 and dimethylamine (CNC), H···N:

| distance (Å) | interaction energy (kJ/mol) |
| --- | --- |
| 1.67 | -10 |
| 1.87 | -24 |
| 2.07 | -27 |
| 2.27 | -25 |
| 2.47 | -22 |
| 2.77 | -17 |
| 3.07 | -12 |
| 3.57 | -7 |
| 4.07 | -4 |
| 5.07 | -2 |
| 6.07 | -1 |
| 8.07 | 0 |

acetone (CC(C)=O) and hydrazine (NN), C···N:

| distance (Å) | interaction energy (kJ/mol) |
| --- | --- |
| 2.67 | -12 |
| 2.87 | -23 |
| 3.07 | -25 |
| 3.27 | -24 |
| 3.47 | -21 |
| 3.77 | -16 |
| 4.07 | -12 |
| 4.57 | -8 |
| 5.07 | -5 |
| 6.07 | -2 |
| 7.07 | -1 |
| 9.07 | -1 |

CP(C)C#[N+][O-] and phenol (Oc1ccccc1), O···H:

| distance (Å) | interaction energy (kJ/mol) |
| --- | --- |
| 1.49 | -8 |
| 1.69 | -25 |
| 1.89 | -28 |
| 2.09 | -26 |
| 2.29 | -23 |
| 2.59 | -18 |
| 2.89 | -14 |
| 3.39 | -9 |
| 3.89 | -6 |
| 4.89 | -3 |
| 5.89 | -2 |
| 7.89 | -1 |